## Calculated bond dissociation enthalpies (isolated molecules, 298.15 K, some bonds left out, machine-learned potential, ±2 kJ/mol)

### CSCOC(C)=S

| bond | radicals formed | bond dissociation enthalpy (kJ/mol) |
| --- | --- | --- |
| C-O | [CH2]SC + CC([O])=S | 234 |
| C-S | methyl radical, [CH3] + CC(=S)OC[S] | 292 |
| C-S | C[S] + [CH2]OC(C)=S | 301 |
| C-C | CSCO[C]=S + methyl radical, [CH3] | 376 |
| C-H | [CH2]C(=S)OCSC + hydrogen atom, [H] | 380 |
| C-O | CSC[O] + C[C]=S | 386 |
| C-H | CS[CH]OC(C)=S + hydrogen atom, [H] | 394 |
| C-H | [CH2]SCOC(C)=S + hydrogen atom, [H] | 399 |

### C[Si](C)(C)CC(=S)OCB(O)O

| bond | radicals formed | bond dissociation enthalpy (kJ/mol) |
| --- | --- | --- |
| C-O | C[Si](C)(C)CC([O])=S + [CH2]B(O)O | 247 |
| C-Si | C[Si](C)C + [CH2]C(=S)OCB(O)O | 354 |
| C-C | [CH2][Si](C)(C)C + OB(O)CO[C]=S | 381 |
| C-H | C[Si](C)(C)[CH]C(=S)OCB(O)O + hydrogen atom, [H] | 382 |
| C-O | C[Si](C)(C)C[C]=S + [O]CB(O)O | 383 |
| C-H | C[Si](C)(C)CC(=S)O[CH]B(O)O + hydrogen atom, [H] | 384 |
| C-Si | methyl radical, [CH3] + C[Si](C)CC(=S)OCB(O)O | 387 |
| C-B | [CH2]OC(=S)C[Si](C)(C)C + O[B]O | 428 |
| O-H | C[Si](C)(C)CC(=S)OCB([O])O + hydrogen atom, [H] | 448 |